Computed effects of one substituent (isolated molecules, 298.15 K, ±3 kJ/mol)

Addition of water to the C≡N bond with O

substituent: molecule, product, reaction enthalpy (kJ/mol)
vinyl: C=CC(N)(C#N)CS(C)(=O)=O, C=CC(N)(CS(C)(=O)=O)C(N)=O, -106.9
carboxymethyl: CS(=O)(=O)CC(N)(C#N)CC(=O)O, CS(=O)(=O)CC(N)(CC(=O)O)C(N)=O, -106.0
H: CS(=O)(=O)CC(N)C#N, CS(=O)(=O)CC(N)C(N)=O, -102.8
methoxycarbonyl: COC(=O)C(N)(C#N)CS(C)(=O)=O, COC(=O)C(N)(CS(C)(=O)=O)C(N)=O, -101.2
4-aminophenyl: CS(=O)(=O)CC(N)(C#N)c1ccc(N)cc1, CS(=O)(=O)CC(N)(C(N)=O)c1ccc(N)cc1, -92.8

Bond dissociation enthalpy

substituent: molecule, product, bond dissociation enthalpy (kJ/mol)
methylthio: CSCCCCCCl, [CH2]CSC + [CH2]CCCl, 368.4
chloro: ClCCCCCCl, [CH2]CCl + [CH2]CCCl, 372.6
methyl: CCCCCCCl, [CH2]CC + [CH2]CCCl, 373.3
hydroxymethyl: OCCCCCCCl, [CH2]CCO + [CH2]CCCl, 373.4
acetamido: CC(=O)NCCCCCCl, [CH2]CNC(C)=O + [CH2]CCCl, 382.0

substituent: molecule, product, bond dissociation enthalpy (kJ/mol)
tert-butyl: CC(C)(C)CCc1cccc(C(N)=O)c1, [CH2]CC(C)(C)C + NC(=O)c1c[c]ccc1, 430.2
ethyl: CCCCc1cccc(C(N)=O)c1, [CH2]CCC + NC(=O)c1c[c]ccc1, 431.9
cyclopropyl: NC(=O)c1cccc(CCC2CC2)c1, NC(=O)c1c[c]ccc1 + [CH2]CC1CC1, 433.9
hydroxymethyl: NC(=O)c1cccc(CCCO)c1, NC(=O)c1c[c]ccc1 + [CH2]CCO, 437.3
acetoxy: CC(=O)OCCc1cccc(C(N)=O)c1, [CH2]COC(C)=O + NC(=O)c1c[c]ccc1, 445.1